A molecule relaxed and distorted, calculated positions (Å). Atoms in the order of the SMILES, hydrogens last

C=CC[C@@H]1CC[C@@H](C)CC1

Relaxed:
atom x y z
C1 3.741 -1.676 -0.497
C2 2.926 -1.295 0.485
C3 2.252 0.038 0.566
C4 0.724 -0.053 0.572
C5 0.187 -0.636 -0.732
C6 -1.337 -0.690 -0.741
C7 -1.958 0.681 -0.490
C8 -3.477 0.610 -0.483
C9 -1.422 1.260 0.815
C10 0.101 1.316 0.829
H11 4.198 -2.655 -0.505
H12 3.974 -1.011 -1.319
H13 2.713 -1.991 1.292
H14 2.571 0.546 1.482
H15 2.571 0.661 -0.273
H16 0.424 -0.720 1.390
H17 0.604 -1.629 -0.900
H18 0.532 -0.006 -1.561
H19 -1.695 -1.093 -1.690
H20 -1.680 -1.375 0.042
H21 -1.643 1.345 -1.305
H22 -3.858 0.218 -1.427
H23 -3.919 1.594 -0.324
H24 -3.825 -0.046 0.317
H25 -1.769 0.632 1.643
H26 -1.839 2.256 0.981
H27 0.446 2.006 0.051
H28 0.458 1.712 1.783

6253 meV higher:
atom x y z
C1 3.700 -1.608 -0.439
C2 2.883 -1.312 0.456
C3 2.228 -0.079 0.731
C4 0.686 -0.084 0.589
C5 0.238 -0.552 -0.761
C6 -1.333 -0.535 -0.675
C7 -1.929 0.670 -0.481
C8 -3.581 0.551 -0.590
C9 -1.341 1.361 0.832
C10 0.011 1.222 0.794
H11 4.131 -2.771 -0.595
H12 3.963 -1.138 -1.364
H13 2.715 -2.059 1.305
H14 2.502 0.618 1.522
H15 2.638 0.645 -0.165
H16 0.356 -0.783 1.346
H17 0.655 -1.735 -0.764
H18 0.446 -0.009 -1.503
H19 -1.800 -1.133 -1.647
H20 -1.745 -1.333 -0.164
H21 -1.655 1.385 -1.365
H22 -3.852 0.158 -1.392
H23 -3.853 1.615 -0.245
H24 -3.774 -0.067 0.154
H25 -1.793 0.626 1.664
H26 -1.766 2.298 0.989
H27 0.410 1.981 0.017
H28 0.452 1.703 1.855